## Electron affinities of radicals (calculated, isolated molecules, 298.15 K, from a machine-learned potential, ±2 kJ/mol)

| radical | anion | electron affinity (kJ/mol) |
| --- | --- | --- |
| [CH2]S(=O)(=O)c1cc(N)oc1C(=O)O | [CH2-]S(=O)(=O)c1cc(N)oc1C(=O)O | 296.1 |
| CS(=O)(=O)c1cc([NH])oc1C(=O)O | CS(=O)(=O)c1cc([NH-])oc1C(=O)O | 271.4 |
| CS(=O)(=O)c1cc(N)oc1C([O])=O | CS(=O)(=O)c1cc(N)oc1C(=O)[O-] | 403.5 |